Bond dissociation enthalpy by substituent (computed, isolated molecules, 298.15 K, from a machine-learned potential, ±0.6 kcal/mol)

substituent	molecule	product	bond dissociation enthalpy (kcal/mol)
4-chlorophenyl	C#CCC(OC(C)=O)c1ccc(Cl)cc1	C#CC[C](OC(C)=O)c1ccc(Cl)cc1 + [H]	89.8
fluoro	C#CCC(F)OC(C)=O	C#CC[C](F)OC(C)=O + [H]	103.0
H	C#CCCOC(C)=O	C#CC[CH]OC(C)=O + [H]	99.2
methyl	C#CCC(C)OC(C)=O	C#CC[C](C)OC(C)=O + [H]	100.0
silyl	C#CCC([SiH3])OC(C)=O	C#CC[C]([SiH3])OC(C)=O + [H]	91.7
aminomethyl	C#CCC(CN)OC(C)=O	C#CC[C](CN)OC(C)=O + [H]	100.4

substituent	molecule	product	bond dissociation enthalpy (kcal/mol)
carboxy	NC(CS)CC(=O)O	[NH2] + O=C(O)C[CH]CS	87.6
acetamido	CC(=O)NCC(N)CS	CC(=O)NC[CH]CS + [NH2]	86.6
methoxy	COCC(N)CS	COC[CH]CS + [NH2]	86.7
aminomethyl	NCCC(N)CS	NCC[CH]CS + [NH2]	85.8
H	CC(N)CS	C[CH]CS + [NH2]	86.1
nitro	NC(CS)C[N+](=O)[O-]	[NH2] + O=[N+]([O-])C[CH]CS	86.0
chloro	NC(CS)CCl	[NH2] + SC[CH]CCl	85.7
trifluoromethyl	NC(CS)CC(F)(F)F	[NH2] + FC(F)(F)C[CH]CS	85.9
cyano	N#CCC(N)CS	N#CC[CH]CS + [NH2]	87.2
cyclopropyl	NC(CS)CC1CC1	[NH2] + SC[CH]CC1CC1	86.2
tert-butyl	CC(C)(C)CC(N)CS	CC(C)(C)C[CH]CS + [NH2]	83.2
phenyl	NC(CS)Cc1ccccc1	[NH2] + SC[CH]Cc1ccccc1	86.9

substituent	molecule	product	bond dissociation enthalpy (kcal/mol)
2-thienyl	C#CC(Cc1cccs1)OC(C)=O	C#CC(Cc1cccs1)O[C]=O + [CH3]	94.9
H	C#CC(C)OC(C)=O	C#CC(C)O[C]=O + [CH3]	94.3
acetoxy	C#CC(COC(C)=O)OC(C)=O	C#CC(COC(C)=O)O[C]=O + [CH3]	94.9
2-oxopropyl	C#CC(CCC(C)=O)OC(C)=O	C#CC(CCC(C)=O)O[C]=O + [CH3]	94.4
4-aminophenyl	C#CC(Cc1ccc(N)cc1)OC(C)=O	C#CC(Cc1ccc(N)cc1)O[C]=O + [CH3]	94.5
phenyl	C#CC(Cc1ccccc1)OC(C)=O	C#CC(Cc1ccccc1)O[C]=O + [CH3]	94.6
methylsulfonyl	C#CC(CS(C)(=O)=O)OC(C)=O	C#CC(CS(C)(=O)=O)O[C]=O + [CH3]	95.9